Calculated isomers (isolated molecules, 298.15 K)

C10H6F3NO2 (±0.7 kcal/mol):

| isomer | relative enthalpy (kcal/mol) |
| --- | --- |
| FC(F)(F)Oc1ccc(-c2ccncc2)o1 | 45.2 |
| O=C(O)c1cccc2cc(C(F)(F)F)[nH]c12 | 0.0 |
| O=C(O)c1cc2cccc(C(F)(F)F)c2[nH]1 | 1.4 |
| N#Cc1cccc(C(=O)OCC(F)(F)F)c1 | 23.1 |
| N#CCOC(=O)c1cccc(C(F)(F)F)c1 | 28.1 |

C3H2BrNS2 (±0.3 kcal/mol):

| isomer | relative enthalpy (kcal/mol) |
| --- | --- |
| Sc1nc(Br)cs1 | 0.0 |
| Sc1ncc(Br)s1 | 2.5 |
| Sc1csc(Br)n1 | 1.0 |

C6H8FNO (±0.19 kcal/mol):

| isomer | relative enthalpy (kcal/mol) |
| --- | --- |
| N#CC[C@H](O)/C=C/CF | 0.0 |
| N#CC[C@H](O)/C=C\CF | 1.6 |

C17H26S2 (±0.8 kcal/mol):

| isomer | relative enthalpy (kcal/mol) |
| --- | --- |
| C(#C[C@H]1CCC[C@H]2SCCC[C@H]12)[C@H]1CCCSCC1 | 0.0 |
| C#C[C@]12CSCC[C@H]1SC[C@H]2[C@H](C)C1CCCCC1 | 2.3 |